**Stick-man of single atoms of C, Cl and Mg, C3Cl4Mg12, computed**

Start (Å):
Mg (1.96, -0.10, 0.12); Mg (0.99, 1.63, 0.02); Mg (-0.95, 1.74, 0.04); Mg (-1.92, 0.09, -0.08); Mg (-0.96, -1.73, 0.07); Mg (0.96, -1.60, -0.13); C (-0.02, -3.83, -0.07); C (-0.01, -5.78, -0.07); C (0.07, -7.65, 0.07); Cl (-4.40, -3.47, 0.01); Cl (-2.61, -3.70, -0.02); Cl (2.77, -3.71, 0.04); Cl (4.55, -3.59, -0.08); Mg (-3.24, -12.76, 0.08); Mg (-2.27, -11.23, 0.00); Mg (-1.47, -9.89, 0.14); Mg (1.43, -9.87, 0.05); Mg (2.32, -11.35, -0.10); Mg (3.14, -12.69, 0.07)

Relaxed: C3Cl2Mg8 and Mg4Cl2
Energy released: 1499 kcal/mol, ±2%

Relaxed positions (Å):
Mg (3.45, -1.53, -0.25); Mg (0.24, -0.69, -0.28); Mg (-1.77, 1.80, 0.43); Mg (-2.93, -1.33, -0.14); Mg (-1.64, -3.83, 0.03); Mg (2.06, -3.98, 0.06); C (0.17, -4.77, 0.25); C (0.10, -6.07, 0.36); C (0.03, -7.41, 0.47); Cl (-4.03, 0.70, -0.30); Cl (-3.36, -5.68, -0.08); Cl (3.59, -6.03, 0.03); Cl (4.73, 0.27, -0.50); Mg (-5.86, -12.62, -0.30); Mg (-3.81, -9.91, 0.08); Mg (-1.95, -7.50, 0.20); Mg (2.00, -7.68, 0.26); Mg (3.69, -10.21, 0.11); Mg (5.63, -12.99, -0.28)

Heated to 2200 K, 1.5 ps at each temperature: C3Cl4Mg6 and 6 Mg